**Computed bond dissociation enthalpy by substituent (gas phase, 298.15 K, from a machine-learned potential, ±0.5 kcal/mol)**

substituent	molecule	product	bond dissociation enthalpy (kcal/mol)
phenyl	CC(C)c1ccc(-c2ccccc2)nn1	CC(C)c1c[c]c(-c2ccccc2)nn1 + [H]	109.6
vinyl	C=Cc1ccc(C(C)C)nn1	C=Cc1[c]cc(C(C)C)nn1 + [H]	110.0
isopropyl	CC(C)c1ccc(C(C)C)nn1	CC(C)c1[c]cc(C(C)C)nn1 + [H]	110.1
methyl	Cc1ccc(C(C)C)nn1	Cc1[c]cc(C(C)C)nn1 + [H]	110.3
ethyl	CCc1ccc(C(C)C)nn1	CCc1[c]cc(C(C)C)nn1 + [H]	110.3
aminomethyl	CC(C)c1ccc(CN)nn1	CC(C)c1c[c]c(CN)nn1 + [H]	110.7
benzyl	CC(C)c1ccc(Cc2ccccc2)nn1	CC(C)c1c[c]c(Cc2ccccc2)nn1 + [H]	110.8
hydroxymethyl	CC(C)c1ccc(CO)nn1	CC(C)c1c[c]c(CO)nn1 + [H]	111.1
methylthio	CSc1ccc(C(C)C)nn1	CSc1[c]cc(C(C)C)nn1 + [H]	111.2
ethynyl	C#Cc1ccc(C(C)C)nn1	C#Cc1[c]cc(C(C)C)nn1 + [H]	111.7
bromo	CC(C)c1ccc(Br)nn1	CC(C)c1c[c]c(Br)nn1 + [H]	112.2
acetoxy	CC(=O)Oc1ccc(C(C)C)nn1	CC(=O)Oc1[c]cc(C(C)C)nn1 + [H]	112.2
chloro	CC(C)c1ccc(Cl)nn1	CC(C)c1c[c]c(Cl)nn1 + [H]	112.4
trifluoromethyl	CC(C)c1ccc(C(F)(F)F)nn1	CC(C)c1c[c]c(C(F)(F)F)nn1 + [H]	112.4
hydroxy	CC(C)c1ccc(O)nn1	CC(C)c1c[c]c(O)nn1 + [H]	112.7
fluoro	CC(C)c1ccc(F)nn1	CC(C)c1c[c]c(F)nn1 + [H]	112.8
formyl	CC(C)c1ccc(C=O)nn1	CC(C)c1c[c]c(C=O)nn1 + [H]	113.2
acetyl	CC(=O)c1ccc(C(C)C)nn1	CC(=O)c1[c]cc(C(C)C)nn1 + [H]	113.3
carbamoyl	CC(C)c1ccc(C(N)=O)nn1	CC(C)c1c[c]c(C(N)=O)nn1 + [H]	114.1
carboxy	CC(C)c1ccc(C(=O)O)nn1	CC(C)c1c[c]c(C(=O)O)nn1 + [H]	114.3

substituent	molecule	product	bond dissociation enthalpy (kcal/mol)
cyclopropyl	O=C(CC1CC1)NCc1ccccc1	O=C(CC1CC1)N[CH]c1ccccc1 + [H]	81.4
acetyl	CC(=O)CC(=O)NCc1ccccc1	CC(=O)CC(=O)N[CH]c1ccccc1 + [H]	81.6
amino	NCC(=O)NCc1ccccc1	NCC(=O)N[CH]c1ccccc1 + [H]	81.7
carboxy	O=C(O)CC(=O)NCc1ccccc1	O=C(O)CC(=O)N[CH]c1ccccc1 + [H]	81.8
azidocarbonyl	[N-]=[N+]=NC(=O)CC(=O)NCc1ccccc1	[N-]=[N+]=NC(=O)CC(=O)N[CH]c1ccccc1 + [H]	82.0
methoxy	COCC(=O)NCc1ccccc1	COCC(=O)N[CH]c1ccccc1 + [H]	82.0
ethynyl	C#CCC(=O)NCc1ccccc1	C#CCC(=O)N[CH]c1ccccc1 + [H]	82.2
azido	[N-]=[N+]=NCC(=O)NCc1ccccc1	[N-]=[N+]=NCC(=O)N[CH]c1ccccc1 + [H]	82.4
tert-butyl	CC(C)(C)CC(=O)NCc1ccccc1	CC(C)(C)CC(=O)N[CH]c1ccccc1 + [H]	82.9
hydroxy	O=C(CO)NCc1ccccc1	O=C(CO)N[CH]c1ccccc1 + [H]	83.1
methyl	CCC(=O)NCc1ccccc1	CCC(=O)N[CH]c1ccccc1 + [H]	83.1
hydroxymethyl	O=C(CCO)NCc1ccccc1	O=C(CCO)N[CH]c1ccccc1 + [H]	83.2
benzyl	O=C(CCc1ccccc1)NCc1ccccc1	O=C(CCc1ccccc1)N[CH]c1ccccc1 + [H]	83.3
nitrooxy	O=C(CO[N+](=O)[O-])NCc1ccccc1	O=C(CO[N+](=O)[O-])N[CH]c1ccccc1 + [H]	83.3
aminomethyl	NCCC(=O)NCc1ccccc1	NCCC(=O)N[CH]c1ccccc1 + [H]	83.4
formyl	O=CCC(=O)NCc1ccccc1	O=CCC(=O)N[CH]c1ccccc1 + [H]	84.1
dihydroxyboryl	O=C(CB(O)O)NCc1ccccc1	O=C(CB(O)O)N[CH]c1ccccc1 + [H]	84.4
acetamido	CC(=O)NCC(=O)NCc1ccccc1	CC(=O)NCC(=O)N[CH]c1ccccc1 + [H]	84.5
isopropyl	CC(C)CC(=O)NCc1ccccc1	CC(C)CC(=O)N[CH]c1ccccc1 + [H]	85.1
trifluoromethyl	O=C(CC(F)(F)F)NCc1ccccc1	O=C(CC(F)(F)F)N[CH]c1ccccc1 + [H]	86.0

substituent	molecule	product	bond dissociation enthalpy (kcal/mol)
tert-butyl	CC(C)(C)CNC(=O)NCC(C)(C)C	CC(C)(C)[CH]NC(=O)NCC(C)(C)C + [H]	93.9
H	CNC(=O)NCC(C)(C)C	CNC(=O)N[CH]C(C)(C)C + [H]	94.0
ethyl	CCCNC(=O)NCC(C)(C)C	CCCNC(=O)N[CH]C(C)(C)C + [H]	94.4
methyl	CCNC(=O)NCC(C)(C)C	CCNC(=O)N[CH]C(C)(C)C + [H]	94.4
formyl	CC(C)(C)CNC(=O)NCC=O	CC(C)(C)[CH]NC(=O)NCC=O + [H]	94.4
cyclopropyl	CC(C)(C)CNC(=O)NCC1CC1	CC(C)(C)[CH]NC(=O)NCC1CC1 + [H]	94.6
benzyl	CC(C)(C)CNC(=O)NCCc1ccccc1	CC(C)(C)[CH]NC(=O)NCCc1ccccc1 + [H]	94.7
trifluoromethyl	CC(C)(C)CNC(=O)NCC(F)(F)F	CC(C)(C)[CH]NC(=O)NCC(F)(F)F + [H]	94.8
vinyl	C=CCNC(=O)NCC(C)(C)C	C=CCNC(=O)N[CH]C(C)(C)C + [H]	94.8
methoxycarbonyl	COC(=O)CNC(=O)NCC(C)(C)C	COC(=O)CNC(=O)N[CH]C(C)(C)C + [H]	94.8
amino	CC(C)(C)CNC(=O)NCN	CC(C)(C)[CH]NC(=O)NCN + [H]	95.0
methoxy	COCNC(=O)NCC(C)(C)C	COCNC(=O)N[CH]C(C)(C)C + [H]	95.1
phenyl	CC(C)(C)CNC(=O)NCc1ccccc1	CC(C)(C)[CH]NC(=O)NCc1ccccc1 + [H]	95.2
acetamido	CC(=O)NCNC(=O)NCC(C)(C)C	CC(=O)NCNC(=O)N[CH]C(C)(C)C + [H]	95.2
acetoxy	CC(=O)OCNC(=O)NCC(C)(C)C	CC(=O)OCNC(=O)N[CH]C(C)(C)C + [H]	95.3
hydroxy	CC(C)(C)CNC(=O)NCO	CC(C)(C)[CH]NC(=O)NCO + [H]	95.3
carboxy	CC(C)(C)CNC(=O)NCC(=O)O	CC(C)(C)[CH]NC(=O)NCC(=O)O + [H]	95.5
chloro	CC(C)(C)CNC(=O)NCCl	CC(C)(C)[CH]NC(=O)NCCl + [H]	95.5
nitro	CC(C)(C)CNC(=O)NC[N+](=O)[O-]	CC(C)(C)[CH]NC(=O)NC[N+](=O)[O-] + [H]	95.5
mercapto	CC(C)(C)CNC(=O)NCS	CC(C)(C)[CH]NC(=O)NCS + [H]	97.3